Vibrations of COC(=O)[C@@H]1C(=O)NC(=O)[C@H]1SC, C7H9NO4S, computed (gas phase, harmonic):

Harmonic vibrations (cm^-1): 22, 36, 69, 98, 122, 143, 150, 169, 172, 208, 241, 273, 306, 369, 414, 544, 601, 621, 659, 670, 700, 718, 738, 807, 848, 897, 950, 956, 988, 997, 1032, 1098, 1179, 1186, 1202, 1212, 1225, 1260, 1290, 1359, 1364, 1373, 1380, 1470, 1480, 1494, 1498, 1506, 1791, 1804, 1846, 3053, 3071, 3111, 3112, 3146, 3156, 3164, 3190, 3622
Zero-point energy: 431.6 kJ/mol
Entropy at 298.15 K (vibrations below 60 cm^-1 counted as 60): 488.5 J/(mol K)
Rotational constants (GHz): 1.116, 0.481, 0.421